Tautomers (computed, gas phase, 298.15 K, ±0.5 kcal/mol)

tautomer A	tautomer B	ΔH (A to B) (kcal/mol)	ΔG (A to B) (kcal/mol)	B at equilibrium (%)
Nc1cccc(OCC(=O)O)c1	Nc1cccc(OC=C(O)O)c1	22.8	22.3	<1
Nc1cccc(OC[N+](=O)[O-])c1	Nc1cccc(OC=[N+]([O-])O)c1	15.5	15.0	<1
O=C(O)COc1cccc(-c2ccccc2)c1	OC(O)=COc1cccc(-c2ccccc2)c1	22.8	22.2	<1
O=C(O)COc1cccc(Br)c1	OC(O)=COc1cccc(Br)c1	22.8	22.2	<1
O=C(O)COc1cccc(C(=O)O)c1	O=C(O)c1cccc(OC=C(O)O)c1	23.4	22.7	<1
O=C(O)COc1cccc(C2CC2)c1	OC(O)=COc1cccc(C2CC2)c1	22.6	21.6	<1
O=C(O)COc1cccc(Cc2ccccc2)c1	OC(O)=COc1cccc(Cc2ccccc2)c1	24.2	23.2	<1
O=C(O)COc1cccc(O)c1	OC(O)=COc1cccc(O)c1	22.7	22.2	<1
O=C(O)COc1cccc(O)c1	O=C(O)COC1=CC=CC(=O)C1	14.5	13.9	<1
O=C(O)COc1cccc(O)c1	O=C1C=CC=C(OC=C(O)O)C1	37.9	36.9	<1